## Conformers (calculated, gas phase, atoms numbered as in the SMILES, hydrogens last, from a machine-learned potential, ±0.4 kJ/mol)

### C=C[C@@H](CCl)OC/C=C/N

conformer	shape	energy above the lowest (kJ/mol)
1	C1-C2-C3-C4 113°; C2-C3-C4-Cl5 58°; C2-C3-O6-C7 66°; C3-O6-C7-C8 66°; O6-C7-C8-C9 -116°	0.0
2	C1-C2-C3-C4 -125°; C2-C3-C4-Cl5 -69°; C2-C3-O6-C7 145°; C3-O6-C7-C8 -71°; O6-C7-C8-C9 117°	1.0
3	C1-C2-C3-C4 125°; C2-C3-C4-Cl5 -64°; C2-C3-O6-C7 73°; C3-O6-C7-C8 178°; O6-C7-C8-C9 117°	1.3
4	C1-C2-C3-C4 117°; C2-C3-C4-Cl5 -172°; C2-C3-O6-C7 76°; C3-O6-C7-C8 177°; O6-C7-C8-C9 115°	2.9
5	C1-C2-C3-C4 111°; C2-C3-C4-Cl5 -175°; C2-C3-O6-C7 114°; C3-O6-C7-C8 -65°; O6-C7-C8-C9 119°	4.2

### C=C[C@@H](CCl)OC/C=C\N

conformer	shape	energy above the lowest (kJ/mol)
1	C1-C2-C3-C4 119°; C2-C3-C4-Cl5 -174°; C2-C3-O6-C7 66°; C3-O6-C7-C8 61°; O6-C7-C8-C9 52°; hydrogen bond N10-H···O6 2.23 Å	0.0
2	C1-C2-C3-C4 112°; C2-C3-C4-Cl5 60°; C2-C3-O6-C7 62°; C3-O6-C7-C8 -179°; O6-C7-C8-C9 46°; hydrogen bond N10-H···O6 2.13 Å	8.0
3	C1-C2-C3-C4 -110°; C2-C3-C4-Cl5 -170°; C2-C3-O6-C7 84°; C3-O6-C7-C8 -169°; O6-C7-C8-C9 22°; hydrogen bond N10-H···O6 2.07 Å	10.4
4	C1-C2-C3-C4 -121°; C2-C3-C4-Cl5 -170°; C2-C3-O6-C7 137°; C3-O6-C7-C8 -60°; O6-C7-C8-C9 103°	11.1
5	C1-C2-C3-C4 -104°; C2-C3-C4-Cl5 -169°; C2-C3-O6-C7 86°; C3-O6-C7-C8 -172°; O6-C7-C8-C9 101°	14.5

### C=C[C@@H](CCl)OC/C=C/[N+](=O)[O-]

conformer	shape	energy above the lowest (kJ/mol)
1	C1-C2-C3-C4 123°; C2-C3-C4-Cl5 -65°; C2-C3-O6-C7 72°; C3-O6-C7-C8 -177°; O6-C7-C8-C9 2°	0.0
2	C1-C2-C3-C4 122°; C2-C3-C4-Cl5 -66°; C2-C3-O6-C7 64°; C3-O6-C7-C8 67°; O6-C7-C8-C9 -126°	4.5
3	C1-C2-C3-C4 110°; C2-C3-C4-Cl5 -177°; C2-C3-O6-C7 136°; C3-O6-C7-C8 -82°; O6-C7-C8-C9 -2°	4.6
4	C1-C2-C3-C4 122°; C2-C3-C4-Cl5 -65°; C2-C3-O6-C7 70°; C3-O6-C7-C8 179°; O6-C7-C8-C9 130°	6.5
5	C1-C2-C3-C4 114°; C2-C3-C4-Cl5 -174°; C2-C3-O6-C7 101°; C3-O6-C7-C8 -66°; O6-C7-C8-C9 126°	7.8

### C=C[C@@H](CCl)OC/C=C/c1cccs1

conformer	shape	energy above the lowest (kJ/mol)
1	C1-C2-C3-C4 119°; C2-C3-C4-Cl5 -172°; C2-C3-O6-C7 73°; C3-O6-C7-C8 67°; O6-C7-C8-C9 -123°	0.0
2	C1-C2-C3-C4 116°; C2-C3-C4-Cl5 57°; C2-C3-O6-C7 65°; C3-O6-C7-C8 66°; O6-C7-C8-C9 -119°	1.8
3	C1-C2-C3-C4 -108°; C2-C3-C4-Cl5 -168°; C2-C3-O6-C7 85°; C3-O6-C7-C8 -169°; O6-C7-C8-C9 -120°	5.1
4	C1-C2-C3-C4 114°; C2-C3-C4-Cl5 -71°; C2-C3-O6-C7 148°; C3-O6-C7-C8 -72°; O6-C7-C8-C9 120°	6.7
5	C1-C2-C3-C4 -112°; C2-C3-C4-Cl5 -167°; C2-C3-O6-C7 90°; C3-O6-C7-C8 85°; O6-C7-C8-C9 120°	7.9

### C=C[C@@H](CF)OC/C=C/Br

conformer	shape	energy above the lowest (kJ/mol)
1	C1-C2-C3-C4 118°; C2-C3-C4-F5 -64°; C2-C3-O6-C7 66°; C3-O6-C7-C8 67°; O6-C7-C8-C9 -121°	0.0
2	C1-C2-C3-C4 116°; C2-C3-C4-F5 -172°; C2-C3-O6-C7 73°; C3-O6-C7-C8 178°; O6-C7-C8-C9 -2°	1.3
3	C1-C2-C3-C4 -122°; C2-C3-C4-F5 -170°; C2-C3-O6-C7 146°; C3-O6-C7-C8 -71°; O6-C7-C8-C9 121°	1.3
4	C1-C2-C3-C4 119°; C2-C3-C4-F5 -63°; C2-C3-O6-C7 70°; C3-O6-C7-C8 179°; O6-C7-C8-C9 1°	2.2
5	C1-C2-C3-C4 121°; C2-C3-C4-F5 -61°; C2-C3-O6-C7 71°; C3-O6-C7-C8 178°; O6-C7-C8-C9 123°	3.8

### C=C[C@@H](CF)OC/C=C\Br

conformer	shape	energy above the lowest (kJ/mol)
1	C1-C2-C3-C4 122°; C2-C3-C4-F5 -172°; C2-C3-O6-C7 79°; C3-O6-C7-C8 76°; O6-C7-C8-C9 -123°	0.0
2	C1-C2-C3-C4 119°; C2-C3-C4-F5 53°; C2-C3-O6-C7 73°; C3-O6-C7-C8 77°; O6-C7-C8-C9 -125°	3.0
3	C1-C2-C3-C4 -107°; C2-C3-C4-F5 -167°; C2-C3-O6-C7 81°; C3-O6-C7-C8 -175°; O6-C7-C8-C9 135°	3.2
4	C1-C2-C3-C4 106°; C2-C3-C4-F5 -179°; C2-C3-O6-C7 142°; C3-O6-C7-C8 -74°; O6-C7-C8-C9 122°	6.8
5	C1-C2-C3-C4 -119°; C2-C3-C4-F5 -167°; C2-C3-O6-C7 160°; C3-O6-C7-C8 -166°; O6-C7-C8-C9 -150°	7.4